Calculated bonds broken and formed (gas phase, 298.15 K, bond dissociation enthalpies in kJ/mol, ±1.9 kJ/mol):

Oc1ccc(O)[nH]1 + Cl → Oc1cc(Cl)c(O)[nH]1 + [H][H]; broken C-H in Oc1ccc(O)[nH]1 500.8, Cl-H in Cl 431.1; formed C-Cl in Oc1cc(Cl)c(O)[nH]1 429.1, H-H in [H][H] 435.4; ΔH 931.9 - 864.5 = 67.4 kJ/mol